# Enthalpies of isomers, computed (gas phase, 298.15 K)

## C6H12ClOP (±0.19 kcal/mol)

isomer: relative enthalpy (kcal/mol)
CP(C)CO/C=C/CCl: 0.0
CP(C)CO/C=C\CCl: 0.8

## C10H7F3N2O3 (±0.3 kcal/mol)

O=C1NC(=O)[C@H](c2ccncc2)[C@H]1OC(F)(F)F: 0.0
O=C1NC(=O)[C@H](c2ccncc2)[C@@H]1OC(F)(F)F: 1.0

## C7H10O5 (±0.2 kcal/mol)

CO/C=C/C(=O)OCCC(=O)O: 0.0
CO/C=C\C(=O)OCCC(=O)O: 4.8

## C10H9N7O5 (±0.9 kcal/mol)

COC(=O)c1nccc(N(C(N)=O)C(=O)Nc2conn2)n1: 0.0
O=Cc1nnnc(COCn2cnc(/C=N\O)c2)c1[N+](=O)[O-]: 161.7

## C11H14F3OP (±0.7 kcal/mol)

CP(C)C[C@H](O)c1ccc(C(F)(F)F)cc1: 0.0
CP(C)COCc1ccc(C(F)(F)F)cc1: 13.0

## C13H24N3O4P (±0.3 kcal/mol)

CO/N=C(/OCCN)[C@H]1[C@H]2[C@@H](C[C@@H]1[N+](=O)[O-])C[C@@H]2P(C)C: 0.0
CO/N=C(/OCCN)[C@H]1[C@H]2[C@@H](C[C@H]1[N+](=O)[O-])C[C@H]2P(C)C: 0.2
CO/N=C(/OCCN)[C@H]1[C@H]2[C@@H](C[C@@H]1[N+](=O)[O-])C[C@H]2P(C)C: 0.2
CO/N=C(/OCCN)[C@H]1[C@@H]2[C@@H](C[C@@H]1[N+](=O)[O-])C[C@@H]2P(C)C: 18.4